Electron affinities of radicals (computed, gas phase, 298.15 K, machine-learned potential, ±1.8 kJ/mol)

radical: anion | electron affinity (kJ/mol)
- N[CH]C(=O)CF: N[CH-]C(=O)CF | 126
- N[CH]C(=O)CCl: N[CH-]C(=O)CCl | 138
- [NH]CCC(=O)CCl: [NH-]CCC(=O)CCl | 144
- [NH]CC(=O)CF: [NH-]CC(=O)CF | 152
- [NH]CC(=O)CCl: [NH-]CC(=O)CCl | 166
- NCC(=O)[CH]F: NCC(=O)[CH-]F | 187
- NCCC(=O)[CH]Cl: NCCC(=O)[CH-]Cl | 204
- NCC(=O)[CH]Cl: NCC(=O)[CH-]Cl | 215
- NC[CH]C(=O)CCl: NC[CH-]C(=O)CCl | 221